A molecule relaxed and distorted, calculated positions (pm). Atoms in the order of the SMILES, hydrogens last

C=CC/C=C/[C@@H]1C[C@@H]1c1ccc(OC)cc1

Relaxed:
C1: at (-236.2, 64.5, 479.9)
C2: at (-177.7, 60.6, 360.2)
C3: at (-42.3, 117.9, 329.9)
C4: at (54.2, 11.2, 287.2)
C5: at (109.4, 4.5, 165.8)
C6: at (202.1, -101.2, 122.4)
C7: at (311.2, -67.6, 23.4)
C8: at (196.1, -152.7, -20.4)
C9: at (93.3, -100.5, -114.8)
C10: at (126.5, -18.7, -221.9)
C11: at (29.5, 29.4, -310.1)
C12: at (-103.7, -5.4, -290.8)
O13: at (-206.5, 35.9, -369.7)
C14: at (-173.5, 120.2, -478.3)
C15: at (-138.8, -88.2, -183.7)
C16: at (-41.4, -134.6, -97.4)
H17: at (-333.4, 20.4, 496.7)
H18: at (-187.8, 112.4, 564.1)
H19: at (-228.1, 11.5, 277.6)
H20: at (-5.0, 169.5, 418.8)
H21: at (-50.6, 191.8, 250.0)
H22: at (77.1, -65.6, 360.4)
H23: at (85.0, 80.9, 92.6)
H24: at (226.4, -174.8, 197.8)
H25: at (313.5, 34.6, -12.0)
H26: at (407.8, -113.8, 36.4)
H27: at (217.2, -258.4, -30.2)
H28: at (230.0, 8.7, -237.6)
H29: at (59.4, 92.8, -392.1)
H30: at (-267.2, 142.4, -528.4)
H31: at (-105.9, 70.3, -548.0)
H32: at (-127.8, 213.0, -443.8)
H33: at (-242.9, -113.7, -170.2)
H34: at (-69.7, -197.3, -13.8)

405 zJ higher:
C1: at (-236.2, 64.5, 479.9)
C2: at (-177.7, 60.6, 360.2)
C3: at (-42.3, 117.9, 329.9)
C4: at (54.2, 11.2, 287.2)
C5: at (116.7, -18.4, 187.8)
C6: at (202.1, -101.2, 122.4)
C7: at (311.2, -67.6, 23.4)
C8: at (196.1, -152.7, -20.4)
C9: at (93.3, -100.5, -114.8)
C10: at (126.5, -18.7, -221.9)
C11: at (29.5, 29.4, -310.1)
C12: at (-103.7, -5.4, -290.8)
O13: at (-206.5, 35.9, -369.7)
C14: at (-173.5, 120.2, -478.3)
C15: at (-138.8, -88.2, -183.7)
C16: at (-41.4, -134.6, -97.4)
H17: at (-333.4, 20.4, 496.7)
H18: at (-187.8, 112.4, 564.1)
H19: at (-228.1, 11.5, 277.6)
H20: at (-5.0, 169.5, 418.8)
H21: at (-50.6, 191.8, 250.0)
H22: at (77.1, -65.6, 360.4)
H23: at (85.0, 80.9, 92.6)
H24: at (226.4, -174.8, 197.8)
H25: at (313.5, 34.6, -12.0)
H26: at (407.8, -113.8, 36.4)
H27: at (217.2, -258.4, -30.2)
H28: at (230.0, 8.7, -237.6)
H29: at (59.4, 92.8, -392.1)
H30: at (-267.2, 142.4, -528.4)
H31: at (-105.9, 70.3, -548.0)
H32: at (-127.8, 213.0, -443.8)
H33: at (-242.9, -113.7, -170.2)
H34: at (-69.7, -197.3, -13.8)